Distorted molecules: calculated positions (Å), displacements from the relaxed shape (Å), forces (kJ/mol/Å, ±0.9) and work on the way back, half of force times distance (kJ/mol); atoms in the order of the SMILES, hydrogens last

# FC(F)(F)O[C@H]1O[C@@H]1C(F)(F)F

F1: at (-2.603, -0.537, 1.195); moved by (0.018, 0.041, 0.010); force (-20.4, -158.2, -48.9); work (3.7)
C2: at (-2.050, 0.683, 1.172); moved by (0.072, 0.031, -0.010); force (-402.6, -393.3, 583.4); work (23.5)
F3: at (-2.962, 1.488, 1.098); moved by (0.134, -0.027, 0.099); force (-566.0, 473.7, -173.4); work (52.9)
F4: at (-1.632, 0.849, 2.379); moved by (-0.050, -0.012, -0.005); force (281.6, -10.4, 353.0); work (7.9)
O5: at (-1.253, 0.847, 0.294); moved by (-0.038, 0.015, 0.104); force (700.6, 83.1, -741.8); work (51.3)
C6: at (-0.171, -0.016, 0.240); moved by (-0.034, 0.030, 0.017); force (161.1, -117.0, -91.8); work (5.3)
O7: at (-0.290, -1.206, -0.533); moved by (-0.046, -0.019, 0.052); force (25.0, 59.5, -31.4); work (2.0)
C8: at (0.605, -0.220, -1.030); moved by (-0.024, -0.080, -0.027); force (-17.8, 245.6, 21.4); work (9.9)
C9: at (2.152, -0.419, -0.979); moved by (0.055, 0.047, -0.002); force (-300.5, -347.0, 32.9); work (16.5)
F10: at (2.802, 0.669, -1.027); moved by (-0.004, 0.012, 0.077); force (106.2, 158.1, -64.5); work (1.7)
F11: at (2.455, -1.267, -2.034); moved by (0.033, 0.005, -0.050); force (31.7, 120.2, 139.2); work (2.7)
F12: at (2.449, -1.033, 0.194); moved by (-0.007, 0.026, 0.036); force (28.5, -1.9, -84.4); work (1.6)
H13: at (0.341, -0.187, 1.179); moved by (0.042, 0.006, -0.022); force (-27.2, 21.1, 9.3); work (0.6)
H14: at (0.326, 0.455, -1.907); moved by (0.016, 0.031, -0.036); force (-0.3, -133.6, 97.0); work (3.8)

Sum of the work: 183.3 kJ/mol. Energy above the relaxed shape: 166.4 kJ/mol

# COC(=O)OCB(O)O

C1: at (-2.243, 1.854, 0.525); moved by (0.033, -0.045, 0.000); force (-134.4, 189.3, 115.7); work (6.5)
O2: at (-0.869, 1.953, 0.129); moved by (0.043, -0.001, 0.034); force (-163.6, 13.4, 18.7); work (3.2)
C3: at (-0.411, 0.783, -0.222); moved by (-0.008, 0.011, 0.002); force (29.0, -197.2, 14.1); work (1.2)
O4: at (-0.997, -0.298, -0.192); moved by (-0.004, -0.014, 0.001); force (48.8, 139.5, -15.0); work (1.1)
O5: at (0.847, 0.949, -0.561); moved by (-0.014, 0.019, 0.030); force (122.7, -106.2, -61.9); work (2.8)
C6: at (1.504, -0.325, -0.939); moved by (0.016, -0.009, 0.021); force (-106.6, 61.8, -124.9); work (2.4)
B7: at (1.353, -1.425, 0.163); moved by (0.012, 0.007, 0.003); force (-4.4, 12.4, 105.1); work (-0.2)
O8: at (1.476, -1.028, 1.480); moved by (0.004, 0.021, 0.025); force (-6.6, -44.7, -91.1); work (1.6)
O9: at (1.228, -2.750, -0.127); moved by (0.011, 0.008, 0.002); force (-16.2, -15.7, -119.3); work (0.3)
H10: at (-2.564, 2.922, 0.760); moved by (-0.011, -0.004, 0.030); force (56.0, -135.0, -25.1); work (0.4)
H11: at (-2.937, 1.491, -0.240); moved by (-0.034, 0.010, 0.019); force (63.8, -12.6, -10.1); work (1.2)
H12: at (-2.385, 1.249, 1.442); moved by (-0.021, -0.042, 0.022); force (37.8, 24.4, -60.1); work (1.6)
H13: at (2.543, -0.070, -1.121); moved by (0.010, -0.016, -0.005); force (5.9, 18.8, 3.0); work (0.1)
H14: at (1.052, -0.653, -1.927); moved by (-0.026, -0.014, -0.008); force (49.9, 35.6, 103.9); work (1.3)
H15: at (1.371, -1.800, 2.039); moved by (0.008, -0.014, -0.021); force (-0.9, 0.2, 21.9); work (0.2)
H16: at (1.070, -2.909, -1.085); moved by (0.022, 0.028, -0.032); force (18.8, 16.2, 124.9); work (1.6)

Sum of the work: 25.4 kJ/mol. Energy above the relaxed shape: 26.0 kJ/mol

# COCCSC(=O)Cc1ccccc1

C1: at (-2.204, 2.504, 1.728); moved by (-0.086, 0.003, 0.032); force (186.4, -74.8, -215.2); work (11.6)
O2: at (-2.021, 1.204, 2.323); moved by (-0.034, -0.002, 0.089); force (-7.8, 193.5, -14.4); work (0.7)
C3: at (-2.551, 0.335, 1.445); moved by (-0.053, 0.107, 0.084); force (-47.6, -435.7, -316.1); work (35.3)
C4: at (-2.185, -1.202, 1.884); moved by (-0.027, -0.069, -0.037); force (113.7, 511.9, 137.9); work (21.7)
S5: at (-0.433, -1.441, 1.879); moved by (-0.046, 0.032, 0.012); force (74.1, -25.3, -10.7); work (2.2)
C6: at (-0.268, -2.018, 0.231); moved by (-0.008, -0.027, 0.049); force (98.8, 111.0, -85.4); work (4.0)
O7: at (-1.215, -2.143, -0.502); moved by (-0.007, -0.029, 0.056); force (-29.7, -36.9, -23.8); work (0.0)
C8: at (1.198, -2.159, -0.301); moved by (0.025, 0.047, -0.035); force (4.1, -308.6, 217.7); work (11.0)
C9: at (1.777, -0.937, -0.937); moved by (0.109, 0.027, 0.027); force (-606.9, -517.2, -524.9); work (47.1)
C10: at (1.288, -0.725, -2.267); moved by (-0.026, -0.009, 0.023); force (171.3, 8.4, 166.2); work (0.4)
C11: at (1.797, 0.453, -2.854); moved by (0.064, 0.007, 0.070); force (-908.0, -846.7, -996.6); work (66.9)
C12: at (2.500, 1.310, -2.420); moved by (-0.006, -0.067, -0.183); force (726.1, 618.9, 1180.0); work (130.9)
C13: at (2.799, 1.112, -0.904); moved by (-0.058, -0.028, 0.009); force (197.4, 367.1, -257.5); work (12.0)
C14: at (2.388, -0.002, -0.311); moved by (-0.050, 0.023, -0.031); force (392.2, 198.3, 632.6); work (17.3)
H15: at (-1.545, 2.674, 0.772); moved by (0.010, 0.078, 0.009); force (-116.1, -108.0, 105.7); work (4.3)
H16: at (-1.687, 3.191, 2.323); moved by (0.034, -0.007, -0.105); force (-35.7, 119.7, 154.8); work (9.2)
H17: at (-3.236, 2.656, 1.410); moved by (-0.069, -0.089, -0.090); force (4.8, 34.4, 57.8); work (4.3)
H18: at (-1.968, 0.308, 0.419); moved by (0.102, -0.031, 0.059); force (-142.1, 85.5, 135.2); work (4.6)
H19: at (-3.731, 0.442, 1.281); moved by (-0.143, 0.115, 0.005); force (233.4, -13.9, 29.9); work (17.4)
H20: at (-2.383, -1.198, 2.909); moved by (0.068, -0.002, -0.058); force (-80.6, -57.5, 160.4); work (7.3)
H21: at (-2.640, -1.910, 1.345); moved by (0.015, 0.005, -0.007); force (-178.4, -240.4, -188.1); work (1.3)
H22: at (1.799, -2.487, 0.676); moved by (-0.002, -0.052, 0.081); force (-82.0, 50.6, -210.1); work (9.7)
H23: at (1.068, -3.080, -1.020); moved by (-0.106, -0.023, -0.076); force (71.4, 175.8, 120.7); work (10.4)
H24: at (0.680, -1.464, -2.812); moved by (-0.024, -0.029, 0.008); force (40.1, 58.2, 39.9); work (1.2)
H25: at (1.464, 0.610, -3.977); moved by (0.006, -0.016, -0.023); force (45.5, -50.2, 187.7); work (1.6)
H26: at (2.886, 2.211, -2.646); moved by (0.052, -0.070, 0.086); force (79.8, 242.3, -205.5); work (15.2)
H27: at (3.471, 1.889, -0.353); moved by (0.015, 0.030, 0.020); force (-140.1, -142.5, -105.5); work (4.2)
H28: at (2.720, -0.261, 0.775); moved by (0.012, -0.054, 0.023); force (-64.3, 81.9, -172.7); work (4.6)

Sum of the work: 456.5 kJ/mol. Energy above the relaxed shape: 453.3 kJ/mol

# FC(F)C=S

F1: at (1.443, 0.519, 0.481); moved by (-0.086, -0.003, 0.013); force (169.7, -20.7, 22.7); work (7.1)
C2: at (0.185, 0.584, 0.058); moved by (-0.048, -0.013, -0.021); force (12.7, -36.2, -14.1); work (-0.1)
F3: at (-0.488, 1.125, 1.048); moved by (-0.037, -0.079, -0.033); force (-137.6, 127.5, 155.2); work (5.1)
C4: at (-0.339, -0.805, -0.075); moved by (-0.034, -0.011, 0.027); force (-6.1, 2.1, -204.3); work (2.7)
S5: at (-0.892, -1.279, -1.532); moved by (0.041, 0.034, -0.045); force (5.1, -22.6, 77.4); work (2.0)
H6: at (0.163, 1.255, -0.791); moved by (0.001, 0.052, 0.031); force (-30.4, -32.8, -47.9); work (1.6)
H7: at (-0.248, -1.410, 0.815); moved by (-0.014, 0.010, 0.031); force (-13.3, -17.4, 11.0); work (-0.2)

Sum of the work: 18.2 kJ/mol. Energy above the relaxed shape: 18.0 kJ/mol

# O/N=C(\CBr)C(F)(F)F

O1: at (1.310, 0.866, -1.596); moved by (0.000, 0.000, 0.000); force (5.7, 1.1, 3.9); work (0.0)
N2: at (0.820, -0.339, -1.132); moved by (0.000, 0.000, 0.000); force (-11.7, 22.6, -3.3); work (0.0)
C3: at (0.028, -0.168, -0.146); moved by (0.000, 0.000, 0.000); force (4.3, -123.3, 32.9); work (0.0)
C4: at (-0.358, 1.063, 0.522); moved by (0.007, -0.077, 0.078); force (58.6, 340.4, -305.0); work (24.8)
Br5: at (0.989, 1.753, 1.702); moved by (0.000, 0.000, 0.000); force (22.6, -5.5, 35.9); work (0.0)
C6: at (-0.575, -1.418, 0.440); moved by (0.000, 0.000, 0.000); force (6.3, -18.9, -15.5); work (0.0)
F7: at (-1.908, -1.391, 0.289); moved by (0.000, 0.000, 0.000); force (-0.8, 0.2, -0.1); work (0.0)
F8: at (-0.122, -2.528, -0.114); moved by (0.000, 0.000, 0.000); force (-1.5, -7.6, 0.5); work (0.0)
F9: at (-0.336, -1.475, 1.754); moved by (0.000, 0.000, 0.000); force (1.1, 0.6, 0.2); work (0.0)
H10: at (1.881, 0.596, -2.320); moved by (0.000, 0.000, 0.000); force (-0.1, -0.2, -1.1); work (0.0)
H11: at (-0.432, 1.902, -0.322); moved by (0.000, 0.000, 0.000); force (12.1, -169.5, 170.5); work (0.0)
H12: at (-1.289, 1.063, 1.003); moved by (0.000, 0.000, 0.000); force (-96.6, -39.8, 81.0); work (0.0)

Sum of the work: 24.8 kJ/mol. Energy above the relaxed shape: 26.6 kJ/mol

# Nc1ccc(/C=C/C=C/Br)cc1

N1: at (-2.299, 3.654, -0.729); moved by (0.000, 0.000, 0.000); force (1.6, -3.2, 2.6); work (0.0)
C2: at (-1.481, 2.569, -0.423); moved by (0.000, 0.000, 0.000); force (-0.7, 2.7, -0.3); work (0.0)
C3: at (-1.921, 1.260, -0.651); moved by (0.000, 0.000, 0.000); force (1.4, -0.6, -0.4); work (0.0)
C4: at (-1.090, 0.182, -0.407); moved by (0.000, 0.000, 0.000); force (-5.7, -3.7, -2.1); work (0.0)
C5: at (0.214, 0.360, 0.072); moved by (0.000, 0.000, 0.000); force (-5.3, -11.6, -2.2); work (0.0)
C6: at (1.129, -0.742, 0.342); moved by (0.000, 0.000, 0.000); force (43.9, -21.8, 13.2); work (0.0)
C7: at (0.885, -2.058, 0.190); moved by (0.000, 0.000, 0.000); force (-447.1, 227.5, -144.9); work (0.0)
C8: at (1.586, -3.167, 0.380); moved by (-0.290, -0.099, -0.107); force (1015.6, 752.7, 395.3); work (205.7)
C9: at (1.640, -4.376, 0.337); moved by (0.000, 0.000, 0.000); force (-221.9, -859.5, -121.7); work (0.0)
Br10: at (2.934, -5.684, 0.724); moved by (0.000, 0.000, 0.000); force (-5.6, 54.3, 0.9); work (0.0)
C11: at (0.641, 1.672, 0.295); moved by (0.000, 0.000, 0.000); force (6.4, 1.6, 3.0); work (0.0)
C12: at (-0.184, 2.760, 0.055); moved by (0.000, 0.000, 0.000); force (-1.1, -3.6, -1.1); work (0.0)
H13: at (-2.073, 4.500, -0.234); moved by (0.000, 0.000, 0.000); force (-0.4, 0.7, -0.3); work (0.0)
H14: at (-3.285, 3.459, -0.699); moved by (0.000, 0.000, 0.000); force (1.3, -0.1, -0.6); work (0.0)
H15: at (-2.922, 1.094, -1.030); moved by (0.000, 0.000, 0.000); force (-0.3, -0.1, 0.2); work (0.0)
H16: at (-1.467, -0.815, -0.595); moved by (0.000, 0.000, 0.000); force (2.3, 2.0, 0.9); work (0.0)
H17: at (2.112, -0.452, 0.702); moved by (0.000, 0.000, 0.000); force (5.0, -6.4, 1.8); work (0.0)
H18: at (-0.079, -2.402, -0.166); moved by (0.000, 0.000, 0.000); force (-84.0, 79.8, -25.8); work (0.0)
H19: at (2.844, -2.738, 0.843); moved by (0.000, 0.000, 0.000); force (-289.4, -95.4, -106.6); work (0.0)
H20: at (0.705, -4.784, -0.012); moved by (0.000, 0.000, 0.000); force (-15.2, -116.1, -11.3); work (0.0)
H21: at (1.644, 1.842, 0.668); moved by (0.000, 0.000, 0.000); force (-1.3, -0.1, -0.9); work (0.0)
H22: at (0.178, 3.764, 0.233); moved by (0.000, 0.000, 0.000); force (0.8, 0.7, 0.2); work (0.0)

Sum of the work: 205.7 kJ/mol. Energy above the relaxed shape: 251.4 kJ/mol